# Proton affinities (calculated, gas phase, 298.15 K, ±2 kJ/mol)

## CN(C)C(N)C(=O)NCC(N)=O

{"ion_formed": "C[NH+](C)C(N)C(=O)NCC(N)=O", "atom": "N", "proton_affinity_kj_per_mol": 983.3}
{"ion_formed": "CN(C)C([NH3+])C(=O)NCC(N)=O", "atom": "N", "proton_affinity_kj_per_mol": 947.2}
{"ion_formed": "CN(C)C(N)C(=[OH+])NCC(N)=O", "atom": "O", "proton_affinity_kj_per_mol": 941.6}

## Fc1n[nH]c(OCn2ncc3c2CCC3)n1

{"ion_formed": "Fc1n[nH]c(OCn2[nH+]cc3c2CCC3)n1", "atom": "N", "proton_affinity_kj_per_mol": 952.3}
{"ion_formed": "Fc1n[nH]c(OCn2ncc3c2CCC3)[nH+]1", "atom": "N", "proton_affinity_kj_per_mol": 925.7}

## C#CC(O)C=CC=O

{"ion_formed": "C#CC(O)C=CC=[OH+]", "atom": "O", "proton_affinity_kj_per_mol": 827.7}

## C=CCCNC(=O)C(C)N

{"ion_formed": "C=CCCNC(=[OH+])C(C)N", "atom": "O", "proton_affinity_kj_per_mol": 944.3}
{"ion_formed": "C=CCCNC(=O)C(C)[NH3+]", "atom": "N", "proton_affinity_kj_per_mol": 944.0}

## CC(C)(C)CC(=O)c1ccccc1

{"ion_formed": "CC(C)(C)CC(=[OH+])c1ccccc1", "atom": "O", "proton_affinity_kj_per_mol": 880.1}